Geometry and vibrations (calculated, isolated molecules, Å, at the energy minimum)

C#C[C@H]1C[C@H](O[C@H](C)O)C[C@@H](Cl)[C@H](Br)O1, C10H14BrClO3

Frequencies (harmonic, cm-1): 19, 37, 53, 72, 76, 134, 146, 159, 203, 225, 244, 254, 278, 319, 339, 356, 365, 395, 423, 468, 485, 507, 543, 595, 600, 649, 678, 681, 685, 831, 842, 851, 893, 931, 942, 976, 1012, 1048, 1057, 1076, 1103, 1110, 1133, 1152, 1166, 1171, 1212, 1236, 1253, 1266, 1306, 1311, 1345, 1358, 1370, 1382, 1385, 1398, 1408, 1414, 1431, 1451, 1466, 1487, 1493, 1502, 2184, 3031, 3044, 3050, 3052, 3061, 3066, 3113, 3126, 3132, 3137, 3148, 3153, 3463, 3801
Zero-point energy: 6.281 eV
Entropy at 298.15 K (vibrations below 60 cm^-1 counted as 60): 538.8 J/(mol K)
Rotational constants (GHz): 0.473, 0.311, 0.230

29
C#C[C@H]1C[C@H](O[C@H](C)O)C[C@@H](Cl)[C@H](Br)O1 C10H14BrClO3
C 0.774 -1.431 -1.115
H 0.894 2.883 0.780
H 1.103 2.883 3.274
C 0.878 0.058 -1.424
H -1.361 2.097 2.216
O -0.465 -1.924 -1.650
H 0.669 0.187 -2.487
H -2.126 1.244 -0.154
C 1.097 1.947 2.722
H -1.145 -0.861 1.001
H -2.380 -2.325 -1.344
C -1.537 0.470 -0.639
O 0.411 0.894 0.747
H 0.577 1.189 3.307
C -1.764 -0.839 0.109
H 3.580 -3.295 -2.708
Cl -3.451 -0.935 0.694
C -0.070 0.912 -0.599
C -1.502 -2.067 -0.761
O -0.912 2.636 1.557
H -0.024 1.937 -0.976
H 2.120 1.614 2.562
Br -1.224 -3.632 0.422
C 2.779 -2.764 -2.257
C 1.862 -2.182 -1.738
H 0.802 -1.606 -0.037
H 1.898 0.391 -1.235
H -1.875 0.383 -1.673
C 0.392 2.138 1.403

C#C[C@H]1C[C@H](O[C@H](C)O)C[C@@H](Cl)[C@@H](Br)O1, C10H14BrClO3

Frequencies (harmonic, cm-1): 36, 38, 51, 84, 88, 112, 129, 148, 188, 228, 239, 248, 266, 296, 308, 346, 367, 405, 424, 467, 519, 531, 535, 561, 594, 650, 678, 685, 696, 836, 845, 861, 898, 930, 947, 968, 1009, 1040, 1057, 1076, 1086, 1118, 1138, 1142, 1155, 1170, 1206, 1248, 1261, 1272, 1313, 1319, 1339, 1345, 1367, 1377, 1394, 1399, 1407, 1413, 1428, 1449, 1467, 1482, 1493, 1501, 2182, 3043, 3045, 3049, 3051, 3061, 3069, 3074, 3103, 3105, 3124, 3131, 3150, 3463, 3808
Zero-point energy: 6.270 eV
Entropy at 298.15 K (vibrations below 60 cm^-1 counted as 60): 542.1 J/(mol K)
Rotational constants (GHz): 0.535, 0.266, 0.200

29
C#C[C@H]1C[C@H](O[C@H](C)O)C[C@@H](Cl)[C@@H](Br)O1 C10H14BrClO3
C 2.196 2.648 0.135
H -1.822 1.045 -1.607
O 1.445 2.260 -2.137
C -0.041 0.017 -1.076
H 0.023 -0.663 1.558
C 0.518 -1.258 -0.462
H 0.291 0.086 -2.113
H 2.021 -4.219 2.558
O 0.464 1.147 -0.355
C 1.659 1.672 -0.880
C 1.435 -3.462 2.098
H 2.411 2.142 1.073
C 0.758 -2.609 1.584
H -1.385 0.759 0.974
C -2.405 -1.108 0.997
O -1.372 -2.035 0.824
H 0.873 3.023 -2.007
H -2.661 -0.977 2.048
H -2.017 -0.708 -1.585
H 0.285 -2.117 -1.093
H 1.452 3.423 0.324
H 3.104 3.111 -0.241
C -2.111 0.242 0.349
C -1.562 0.137 -1.067
Cl -3.556 1.284 0.436
Br -3.958 -1.976 0.213
H 2.372 0.867 -1.076
C -0.024 -1.558 0.933
H 1.605 -1.173 -0.408

C=C(C(=O)Nc1ccc2ccccc2c1)c1nccnn1, C16H12N4O

Frequencies (harmonic, cm-1): 9, 32, 42, 63, 65, 121, 151, 156, 182, 236, 286, 306, 357, 370, 373, 407, 418, 430, 471, 478, 522, 530, 555, 574, 628, 647, 652, 703, 711, 758, 761, 777, 784, 794, 807, 825, 839, 842, 872, 886, 919, 926, 950, 964, 977, 984, 995, 1006, 1015, 1018, 1039, 1073, 1121, 1145, 1160, 1168, 1179, 1183, 1191, 1229, 1270, 1288, 1298, 1360, 1372, 1390, 1400, 1419, 1431, 1448, 1471, 1511, 1547, 1578, 1599, 1614, 1633, 1645, 1656, 1685, 1736, 3168, 3173, 3176, 3178, 3178, 3188, 3192, 3205, 3213, 3242, 3283, 3432
Zero-point energy: 6.859 eV
Entropy at 298.15 K (vibrations below 60 cm^-1 counted as 60): 543.6 J/(mol K)
Rotational constants (GHz): 0.896, 0.138, 0.120

33
C=C(C(=O)Nc1ccc2ccccc2c1)c1nccnn1 C16H12N4O
C 3.691 -2.024 -0.754
C -4.550 2.993 2.132
H 4.115 -1.821 0.220
H 5.389 -3.101 -1.454
H -0.007 1.683 4.123
C -4.875 2.611 0.826
C -2.562 1.959 1.873
N -3.393 2.672 2.665
N -2.856 1.587 0.626
C 3.841 -3.001 -2.959
C 1.654 -0.801 -0.083
C 1.836 -1.805 -2.321
C 4.398 -2.738 -1.688
H 2.151 -2.737 -4.238
C 0.535 -1.318 -2.606
C -1.246 1.580 2.448
C 2.586 -2.542 -3.267
H -5.819 2.864 0.367
C -0.164 -0.610 -1.672
N -4.029 1.916 0.088
H -5.241 3.562 2.739
H 4.408 -3.563 -3.687
H -1.157 -0.241 -1.896
H 2.080 -0.603 0.886
H 0.099 -1.516 -3.576
O 0.888 0.553 2.324
C -0.156 0.790 1.739
N -0.428 0.392 0.473
C -0.963 1.955 3.703
H -1.338 0.668 0.120
C 0.395 -0.344 -0.393
C 2.391 -1.538 -1.044
H -1.674 2.520 4.285

CCCC[C@H](C)CN, C7H17N

Frequencies (harmonic, cm-1): 50, 79, 111, 122, 145, 210, 239, 248, 270, 301, 369, 414, 463, 505, 738, 790, 808, 861, 891, 913, 919, 956, 1023, 1047, 1065, 1091, 1104, 1119, 1168, 1189, 1220, 1263, 1284, 1319, 1333, 1340, 1353, 1387, 1395, 1405, 1411, 1414, 1418, 1485, 1494, 1494, 1505, 1508, 1508, 1512, 1518, 1664, 2991, 3002, 3014, 3024, 3026, 3029, 3034, 3042, 3054, 3072, 3076, 3098, 3107, 3114, 3120, 3503, 3592
Zero-point energy: 6.406 eV
Entropy at 298.15 K (vibrations below 60 cm^-1 counted as 60): 423.8 J/(mol K)
Rotational constants (GHz): 3.636, 0.815, 0.700

25
CCCC[C@H](C)CN C7H17N
H 0.852 -2.994 1.763
H 0.084 -0.262 -1.725
H -0.797 1.130 -1.130
C -0.769 -0.984 0.794
H -2.255 0.473 1.378
H 2.232 0.934 -1.354
H -0.562 -0.708 2.915
H 1.970 2.683 -3.114
H -0.706 -1.825 0.093
H 1.080 1.232 -3.569
C 1.293 1.488 -1.431
C 1.135 2.040 -2.840
H -2.911 -1.137 1.085
C 0.282 0.046 0.393
C -0.508 -1.534 2.200
H 1.537 -1.614 2.272
H 0.243 0.883 1.100
N 0.752 -2.233 2.422
C -2.179 -0.408 0.737
C 0.141 0.579 -1.027
H -2.459 -0.112 -0.272
H -1.316 -2.220 2.462
H 1.277 -0.397 0.492
H 1.364 2.314 -0.718
H 0.219 2.626 -2.925

CN(C)/C=C/C(=O)Cc1ccncc1, C11H14N2O

Frequencies (harmonic, cm-1): 12, 25, 34, 89, 101, 116, 142, 181, 207, 223, 291, 310, 352, 372, 385, 451, 484, 530, 558, 615, 678, 719, 764, 787, 814, 862, 881, 890, 939, 962, 981, 1005, 1008, 1009, 1089, 1093, 1096, 1115, 1132, 1146, 1168, 1214, 1230, 1243, 1264, 1277, 1304, 1323, 1370, 1388, 1445, 1449, 1458, 1474, 1479, 1493, 1497, 1520, 1530, 1538, 1609, 1645, 1647, 1727, 3010, 3014, 3057, 3090, 3094, 3121, 3140, 3144, 3167, 3172, 3177, 3187, 3194, 3202
Zero-point energy: 6.355 eV
Entropy at 298.15 K (vibrations below 60 cm^-1 counted as 60): 497.7 J/(mol K)
Rotational constants (GHz): 1.195, 0.332, 0.297

28
CN(C)/C=C/C(=O)Cc1ccncc1 C11H14N2O
H 0.352 1.517 -2.952
H 0.595 -0.418 2.595
C 2.346 -3.127 1.773
C 1.382 -1.477 0.287
H 1.940 -3.643 2.642
C 0.716 -0.000 -1.513
H 3.410 -2.938 1.947
H 2.358 -0.235 2.608
H -3.184 3.423 0.580
C 1.539 -0.959 2.638
N 1.616 -1.899 1.544
C -2.882 2.680 -0.148
H -1.958 0.039 -2.704
N -3.857 1.922 -0.650
C -1.544 2.561 -0.509
C 0.979 -0.239 -0.101
C 0.255 1.408 -1.873
H 2.245 -3.771 0.905
C -3.494 1.002 -1.551
H 1.517 -2.222 -0.488
H 1.585 -1.504 3.578
C -2.189 0.807 -1.977
C -1.176 1.606 -1.450
H -4.293 0.390 -1.950
O 0.813 -0.853 -2.384
H -0.803 3.211 -0.063
H 0.842 0.573 0.597
H 0.890 2.145 -1.380

OCCOc1nnsn1, C3H5N3O2S

Frequencies (harmonic, cm-1): 45, 75, 134, 177, 288, 300, 368, 476, 491, 548, 617, 706, 757, 834, 883, 908, 917, 1052, 1068, 1117, 1132, 1224, 1246, 1281, 1375, 1396, 1411, 1444, 1500, 1505, 1562, 3035, 3059, 3115, 3122, 3835
Zero-point energy: 2.666 eV
Entropy at 298.15 K (vibrations below 60 cm^-1 counted as 60): 385.1 J/(mol K)
Rotational constants (GHz): 4.861, 0.674, 0.616

14
OCCOc1nnsn1 C3H5N3O2S
N -2.446 -2.729 -0.083
N -1.720 -1.949 0.641
H 0.006 1.123 -1.031
O -0.126 -0.303 0.461
C -0.932 -1.151 -0.154
H 0.075 1.733 1.824
C 0.669 0.537 -0.395
H 1.310 -0.087 -1.018
C 1.468 1.421 0.524
H 2.120 2.056 -0.075
O 0.642 2.282 1.277
S -2.133 -2.450 -1.687
N -1.025 -1.285 -1.457
H 2.093 0.802 1.173